Bond dissociation enthalpy by substituent (computed, gas phase, 298.15 K, ±2 kJ/mol)

{"substituent": "methoxy", "molecule": "COCS(=O)(=O)NCO", "product": "COCS([NH])(=O)=O + [CH2]O", "bond_dissociation_enthalpy_kj_per_mol": 389}
{"substituent": "ethynyl", "molecule": "C#CCS(=O)(=O)NCO", "product": "C#CCS([NH])(=O)=O + [CH2]O", "bond_dissociation_enthalpy_kj_per_mol": 389}
{"substituent": "ethyl", "molecule": "CCCS(=O)(=O)NCO", "product": "CCCS([NH])(=O)=O + [CH2]O", "bond_dissociation_enthalpy_kj_per_mol": 382}
{"substituent": "nitro", "molecule": "O=[N+]([O-])CS(=O)(=O)NCO", "product": "[NH]S(=O)(=O)C[N+](=O)[O-] + [CH2]O", "bond_dissociation_enthalpy_kj_per_mol": 395}
{"substituent": "chloro", "molecule": "O=S(=O)(CCl)NCO", "product": "[NH]S(=O)(=O)CCl + [CH2]O", "bond_dissociation_enthalpy_kj_per_mol": 391}

{"substituent": "methyl", "molecule": "C=CCNC(=O)NCC", "product": "C=CC[N]C(=O)NCC + [H]", "bond_dissociation_enthalpy_kj_per_mol": 427}
{"substituent": "fluoro", "molecule": "C=CCNC(=O)NCF", "product": "C=CC[N]C(=O)NCF + [H]", "bond_dissociation_enthalpy_kj_per_mol": 440}
{"substituent": "H", "molecule": "C=CCNC(=O)NC", "product": "C=CC[N]C(=O)NC + [H]", "bond_dissociation_enthalpy_kj_per_mol": 426}
{"substituent": "hydroxymethyl", "molecule": "C=CCNC(=O)NCCO", "product": "C=CC[N]C(=O)NCCO + [H]", "bond_dissociation_enthalpy_kj_per_mol": 428}
{"substituent": "amino", "molecule": "C=CCNC(=O)NCN", "product": "C=CC[N]C(=O)NCN + [H]", "bond_dissociation_enthalpy_kj_per_mol": 426}